**Bond strengths, calculated (isolated molecules, 298.15 K, machine-learned potential, ±2 kJ/mol)**

**CN(C)c1ccncc1N**

| bond | radicals formed | bond dissociation enthalpy (kJ/mol) |
| --- | --- | --- |
| C-H | CN(C)c1[c]cncc1N + [H] | 471 |
| C-H | CN(C)c1c[c]ncc1N + [H] | 451 |
| C-H | CN(C)c1ccn[c]c1N + [H] | 446 |
| C-N | CN(C)c1[c]cncc1 + [NH2] | 427 |
| C-N | C[N]C + Nc1[c]ccnc1 | 403 |
| C-H | [CH2]N(C)c1ccncc1N + [H] | 389 |
| N-H | CN(C)c1ccncc1[NH] + [H] | 379 |
| C-N | [CH3] + C[N]c1ccncc1N | 279 |

**NCNC(=O)OCC1CC1**

| bond | radicals formed | bond dissociation enthalpy (kJ/mol) |
| --- | --- | --- |
| C-H | NCNC(=O)OCC1[CH]C1 + [H] | 456 |
| N-H | NC[N]C(=O)OCC1CC1 + [H] | 455 |
| C-H | NCNC(=O)OC[C]1CC1 + [H] | 449 |
| N-H | [NH]CNC(=O)OCC1CC1 + [H] | 428 |
| C-N | [NH]CN + O=[C]OCC1CC1 | 426 |
| C-O | NCN[C]=O + [O]CC1CC1 | 416 |
| C-C | [CH2]OC(=O)NCN + [CH]1CC1 | 414 |
| C-H | NCNC(=O)O[CH]C1CC1 + [H] | 407 |
| C-H | N[CH]NC(=O)OCC1CC1 + [H] | 395 |
| C-N | [CH2]N + [NH]C(=O)OCC1CC1 | 389 |
| C-O | NCNC([O])=O + [CH2]C1CC1 | 367 |
| C-N | [NH2] + [CH2]NC(=O)OCC1CC1 | 350 |

**N#Cc1cccnc1**

| bond | radicals formed | bond dissociation enthalpy (kJ/mol) |
| --- | --- | --- |
| C-C | [C]#N + [c]1cccnc1 | 555 |
| C-H | N#Cc1[c]ccnc1 + [H] | 477 |
| C-H | N#Cc1c[c]cnc1 + [H] | 477 |
| C-H | N#Cc1[c]nccc1 + [H] | 455 |
| C-H | N#Cc1cc[c]nc1 + [H] | 452 |

**O=C(Oc1nnc[nH]1)N1CCCSC1**

| bond | radicals formed | bond dissociation enthalpy (kJ/mol) |
| --- | --- | --- |
| C-H | O=C(Oc1nn[c][nH]1)N1CCCSC1 + [H] | 496 |
| C-O | [O]C(=O)N1CCCSC1 + [c]1nnc[nH]1 | 448 |
| C-N | O=[C]Oc1nnc[nH]1 + C1C[N]CSC1 | 423 |
| N-H | O=C(OC1=NN=C[N]1)N1CCCSC1 + [H] | 421 |
| C-H | O=C(Oc1nnc[nH]1)N1C[CH]CSC1 + [H] | 419 |
| C-H | O=C(Oc1nnc[nH]1)N1[CH]CCSC1 + [H] | 402 |
| C-H | O=C(Oc1nnc[nH]1)N1CC[CH]SC1 + [H] | 394 |
| C-H | O=C(Oc1nnc[nH]1)N1[CH]SCCC1 + [H] | 384 |
| C-O | O=[C]N1CCCSC1 + [O]c1nnc[nH]1 | 296 |

**COc1nccn1C=CC1(C(C)(C)C)CCSCS1**

| bond | radicals formed | bond dissociation enthalpy (kJ/mol) |
| --- | --- | --- |
| C-H | COc1nc[c]n1C=CC1(C(C)(C)C)CCSCS1 + [H] | 503 |
| C-H | COc1n[c]cn1C=CC1(C(C)(C)C)CCSCS1 + [H] | 493 |
| C-H | COc1nccn1[C]=CC1(C(C)(C)C)CCSCS1 + [H] | 463 |
| C-O | C[O] + CC(C)(C)C1(C=Cn2[c]ncc2)CCSCS1 | 463 |
| C-H | COc1nccn1C=[C]C1(C(C)(C)C)CCSCS1 + [H] | 447 |
| C-H | [CH2]Oc1nccn1C=CC1(C(C)(C)C)CCSCS1 + [H] | 428 |
| C-H | [CH2]C(C)(C)C1(C=Cn2ccnc2OC)CCSCS1 + [H] | 425 |
| C-H | COc1nccn1C=CC1(C(C)(C)C)[CH]CSCS1 + [H] | 401 |
| C-H | COc1nccn1C=CC1(C(C)(C)C)C[CH]SCS1 + [H] | 392 |
| C-C | [CH]=Cn1ccnc1OC + CC(C)(C)[C]1CCSCS1 | 390 |
| C-H | COc1nccn1C=CC1(C(C)(C)C)CCS[CH]S1 + [H] | 371 |
| C-N | COC1=NC=C[N]1 + [CH]=CC1(C(C)(C)C)CCSCS1 | 364 |
| C-C | COc1nccn1C=CC1([C](C)C)CCSCS1 + [CH3] | 351 |
| C-C | COc1nccn1C=C[C]1CCSCS1 + C[C](C)C | 263 |
| C-O | [CH3] + CC(C)(C)C1(C=Cn2ccnc2[O])CCSCS1 | 230 |

**OCCC#CCCO**

| bond | radicals formed | bond dissociation enthalpy (kJ/mol) |
| --- | --- | --- |
| C-C | [CH2]CO + [C]#CCCO | 524 |
| O-H | [O]CCC#CCCO + [H] | 442 |
| C-H | O[CH]CC#CCCO + [H] | 404 |
| C-O | [OH] + [CH2]CC#CCCO | 400 |
| C-H | OC[CH]C#CCCO + [H] | 373 |
| C-C | [CH2]O + [CH2]C#CCCO | 319 |